Bond dissociation enthalpy by substituent (calculated, gas phase, 298.15 K, ±0.02 eV):

| substituent | molecule | product | bond dissociation enthalpy (eV) |
| --- | --- | --- | --- |
| hydroxy | OCCCc1ccc(Cl)cc1 | [CH2]O + [CH2]Cc1ccc(Cl)cc1 | 3.799 |
| chloro | ClCCCc1ccc(Cl)cc1 | [CH2]Cl + [CH2]Cc1ccc(Cl)cc1 | 3.903 |
| methyl | CCCCc1ccc(Cl)cc1 | [CH2]C + [CH2]Cc1ccc(Cl)cc1 | 3.866 |
| trifluoromethoxy | FC(F)(F)OCCCc1ccc(Cl)cc1 | [CH2]OC(F)(F)F + [CH2]Cc1ccc(Cl)cc1 | 4.014 |
| cyclopropyl | Clc1ccc(CCCC2CC2)cc1 | [CH2]Cc1ccc(Cl)cc1 + [CH2]C1CC1 | 3.777 |
| 4-chlorophenyl | Clc1ccc(CCCc2ccc(Cl)cc2)cc1 | [CH2]c1ccc(Cl)cc1 + [CH2]Cc1ccc(Cl)cc1 | 3.400 |
| methylsulfinyl | CS(=O)CCCc1ccc(Cl)cc1 | [CH2]S(C)=O + [CH2]Cc1ccc(Cl)cc1 | 3.959 |
| H | CCCc1ccc(Cl)cc1 | [CH3] + [CH2]Cc1ccc(Cl)cc1 | 3.906 |